Deprotonation enthalpies (computed, isolated molecules, 298.15 K, ±0.6 kcal/mol):

**CC1COC(=O)C1c1ccc(Cl)cc1**

ion formed: atom; deprotonation enthalpy (kcal/mol)
- CC1COC(=O)[C-]1c1ccc(Cl)cc1: C; 344.2

**CC(=O)Nc1cncc(-c2ccccc2)c1**

- CC(=O)[N-]c1cncc(-c2ccccc2)c1: N; 341.4
- [CH2-]C(=O)Nc1cncc(-c2ccccc2)c1: C; 361.5

**C[Si](C)(C)c1c2cc(O)ccc2cn1CBr**

- C[Si](C)(C)c1c2cc([O-])ccc2cn1CBr: O; 343.6